Geometry, computed (isolated molecules, Å, at the energy minimum)

22
C9H11NO
C 0.4050 0.1172 -0.3858
H -0.2551 1.5590 1.9421
C 1.2609 0.8247 -2.5357
O -1.8899 0.7873 3.4290
H 2.4737 0.4996 -0.7946
N -1.1223 -0.1355 2.6984
H 0.7308 -2.0933 2.2564
C -1.0961 0.4434 -2.2543
C -0.2893 0.4713 1.9527
H -0.4735 -2.1464 0.9741
C -0.0242 0.8067 -3.0638
H -2.4574 0.2160 3.9501
H -0.1914 1.0764 -4.0969
H 1.6537 0.0190 1.3156
H -1.7189 -0.1753 -0.2961
H 2.0985 1.1081 -3.1573
H 1.2398 -2.2985 0.5695
C 1.4715 0.4826 -1.2035
H -2.0990 0.4313 -2.6572
C 0.5277 -1.8036 1.2274
C 0.6374 -0.2915 1.0547
C -0.8820 0.1014 -0.9248
SMILES: C[C@H](/C=N/O)c1ccccc1

31
C10H9F3N4O5
C -0.3837 -1.9966 1.3392
H 1.4253 -0.6679 -2.0298
H 3.1063 -0.1831 -1.8885
C -1.6523 2.4018 -0.9303
O -1.4703 -2.6315 0.8477
C -1.4203 1.3311 -1.8408
N -1.2364 0.4482 -2.5643
C 1.7860 0.7231 -0.4661
C 1.8828 -1.5724 0.6909
H -2.6547 -1.3836 -0.3230
O -0.6405 -0.7154 1.9155
F -1.0073 1.6869 2.6573
O -2.1234 4.3431 -0.2215
C -1.1947 1.3470 1.3992
C -2.0004 -2.2438 -0.4283
H 3.2635 0.0054 0.8945
N -2.0003 3.5905 -1.3445
H 1.6895 0.3297 1.6287
C 2.1847 -0.0907 0.7577
H -2.5679 -3.1027 -0.7693
H -1.2090 -2.0172 -1.1347
N -1.8536 3.6220 0.9058
F 2.6655 -2.1679 -0.2281
C -1.5623 2.4216 0.4920
O 0.5939 -1.8972 0.3318
H -0.0233 -2.5621 2.1916
F 2.1954 -2.1350 1.8832
H 1.9025 0.9534 -2.5712
C 2.0816 0.1802 -1.8316
N -1.0457 0.1742 0.9402
O 1.2693 1.8090 -0.3035
SMILES: CO[C@H](O/N=C(\F)c1nonc1C#N)OC(F)(F)CC(C)=O

25
C6H12F2N4Si
H -1.1217 0.6647 2.5740
C -2.1935 -1.2071 -1.1713
H 1.0349 2.9959 0.7689
N -1.8386 -0.3028 -0.2710
H 0.0158 -0.6583 2.8435
C 0.3896 2.3339 0.1901
F 2.9996 1.1893 -1.1684
H -0.6402 2.6726 0.3050
H 0.4903 1.0035 3.2126
H 0.6742 2.4201 -0.8569
N -0.5067 -0.4222 -0.2516
N -1.1200 -1.8576 -1.6849
H -3.7997 -1.0187 -2.5490
Si 0.5500 0.5950 0.7898
C -3.5933 -1.4772 -1.5835
C 2.2538 -0.1512 0.6151
F 4.1792 -0.5768 -0.6601
H 2.9162 0.3669 1.3146
H -3.7522 -2.5478 -1.6794
N -0.0702 -1.3521 -1.0972
H 2.2030 -1.1950 0.9308
H -4.2824 -1.0707 -0.8495
H 2.3801 -0.6768 -1.5008
C -0.0716 0.3779 2.5180
C 2.9034 -0.1056 -0.7390
SMILES: Cc1nnn([Si](C)(C)CC(F)F)n1

17
C4H10O3
H 1.0676 1.6364 -1.3613
O -0.0173 -0.9710 0.4600
H -1.3408 1.0538 -1.7356
H 0.7117 -2.0187 2.0181
O -0.4748 1.2874 0.7655
H -1.4157 1.1518 0.9284
H 1.9302 -1.0393 1.1863
O -2.4161 -0.1840 -0.5555
C -0.0958 0.3045 -0.1592
C -1.1916 0.1210 -1.1975
H 1.9421 0.9586 0.0062
H -2.2631 -0.9969 -0.0648
H 1.6086 -0.0547 -1.4113
C 0.8977 -1.0628 1.5382
H -0.8999 -0.6626 -1.8995
H 0.7399 -0.2576 2.2544
C 1.2172 0.7342 -0.7725
SMILES: CO[C@](C)(O)CO

45
C12H25BN4O3
H 1.1088 1.4998 -2.3624
C -1.0926 0.0264 1.0688
C -1.1790 1.3947 -1.4833
H 2.8163 3.1571 -1.0371
H 0.6548 -1.1946 1.3225
H -1.5814 -3.8242 0.9248
H -3.3796 1.4675 0.0264
C 0.7272 -0.1384 -1.2188
H -4.7478 0.3524 -0.1008
B 1.8620 2.9180 0.6521
O 2.0599 3.5115 -0.5699
H -1.3529 -2.3973 1.9169
C 3.2283 -0.7208 0.8068
C -1.5824 -0.6705 -0.1952
N -1.2590 -2.0880 -0.1662
H 4.3103 -0.5920 0.8160
N -1.4461 2.5149 -1.5903
H -1.4004 -3.8567 -1.2393
H -1.1321 -2.4510 -2.2449
H 2.9974 -1.5784 0.1729
C 2.5693 0.5522 0.2869
N 1.4347 0.5416 -2.2868
H -2.8999 -2.6509 1.0771
H 2.9142 -0.9506 1.8246
H -1.3242 1.0887 1.0038
H -3.7059 0.2968 1.3286
H 2.9940 0.7692 -0.6907
C 2.8018 1.7692 1.1920
O -2.9826 -0.5309 -0.4452
N 1.1137 0.4483 0.0541
C -1.8117 -2.7641 1.0028
C -3.7249 0.4583 0.2498
O 0.8145 3.3589 1.4032
H 3.8593 2.0445 1.1609
H 1.2701 0.0795 -3.1703
H -2.7425 -2.7422 -1.5593
H 0.2852 3.9947 0.9142
H -1.1085 -0.4910 -2.2988
H 0.9688 -1.2081 -1.2846
H 2.5720 1.5305 2.2319
H -1.5851 -0.3619 1.9573
C -0.8108 -0.0191 -1.3637
H 0.7413 0.3989 2.0868
C 0.4124 -0.1328 1.1954
C -1.6670 -2.8099 -1.3691
SMILES: CO[C@]1(N(C)C)CCN([C@H](C)CB(O)O)[C@H](N)[C@@H]1C#N

45
C12H25BN4O3
H -1.8011 -0.2380 1.3838
C -0.4644 -3.0326 -1.5013
H 1.8561 2.3404 0.1200
C -2.1210 2.1103 -0.7550
H -2.9170 1.3762 -0.6211
H -2.7203 1.5764 1.8714
C -0.1298 -1.4996 0.9828
C 2.1190 -3.1363 1.5826
H 2.7456 -2.3853 2.0751
C -1.9068 2.2911 1.7488
H 0.2105 0.5897 -1.5270
H -0.7004 -2.4202 1.1100
H -1.4228 -2.8987 -0.9936
N 3.1733 0.2694 1.7671
H 0.3472 -1.2640 1.9336
H 0.9384 2.7598 -1.1707
C -1.1526 2.0868 0.4415
H 1.2141 -3.2778 2.1663
C -1.0461 -0.3480 0.6085
H 3.3682 -3.9192 -0.6082
C 0.9386 -1.6929 -0.0854
H -2.2697 5.4518 -1.1872
C 2.5031 -0.0094 0.8664
H 2.6924 -2.6962 -1.6840
H -1.5658 -0.5783 -0.3322
C 0.6917 0.8221 -0.5695
H -2.3477 3.2886 1.7653
N 1.4818 2.0130 -0.7630
H 2.3132 -0.4226 -1.1570
O -4.0748 3.6485 -1.2505
H -4.3845 4.5380 -1.4267
N 1.7994 -2.8222 0.1986
H 2.6604 -4.0817 1.5865
H -0.4766 2.9335 0.3424
O 0.3572 -1.8867 -1.3729
H 0.0344 -3.9167 -1.1056
C 2.9733 -2.9052 -0.6543
B -2.7337 3.5317 -1.0166
C 1.6628 -0.3404 -0.2871
H 3.7758 -2.2182 -0.3549
H -1.2283 2.1998 2.5953
H -1.5834 1.8223 -1.6661
N -0.2900 0.8988 0.5187
O -1.8727 4.5984 -1.0099
H -0.6467 -3.1563 -2.5650
SMILES: CO[C@]1(N(C)C)CCN([C@H](C)CB(O)O)[C@@H](N)[C@H]1C#N